**Computed bond dissociation enthalpies (gas phase, 298.15 K, machine-learned potential, ±0.6 kcal/mol)**

CSc1cccc2ccc(C(N)=O)cc12

bond: radicals formed; bond dissociation enthalpy (kcal/mol)
- C-S: [CH3] + NC(=O)c1ccc2cccc([S])c2c1; 65.3
- C-S: C[S] + NC(=O)c1ccc2ccc[c]c2c1; 86.7
- C-C: CSc1cccc2cc[c]cc12 + N[C]=O; 101.3
- C-N: CSc1cccc2ccc([C]=O)cc12 + [NH2]; 98.4
- C-H: [CH2]Sc1cccc2ccc(C(N)=O)cc12 + [H]; 94.4
- C-H: CSc1[c]ccc2ccc(C(N)=O)cc12 + [H]; 113.4
- C-H: CSc1c[c]cc2ccc(C(N)=O)cc12 + [H]; 112.8
- C-H: CSc1cc[c]c2ccc(C(N)=O)cc12 + [H]; 113.4
- C-H: CSc1cccc2[c]cc(C(N)=O)cc12 + [H]; 113.1
- C-H: CSc1cccc2c[c]c(C(N)=O)cc12 + [H]; 111.9
- N-H: CSc1cccc2ccc(C([NH])=O)cc12 + [H]; 110.8
- C-H: CSc1cccc2ccc(C(N)=O)[c]c12 + [H]; 111.0

CSc1cccc2ccc(C=O)cc12

- C-S: [CH3] + O=Cc1ccc2cccc([S])c2c1; 65.5
- C-S: C[S] + O=Cc1ccc2ccc[c]c2c1; 86.3
- C-C: CSc1cccc2cc[c]cc12 + [CH]=O; 99.7
- C-H: [CH2]Sc1cccc2ccc(C=O)cc12 + [H]; 94.4
- C-H: CSc1[c]ccc2ccc(C=O)cc12 + [H]; 113.4
- C-H: CSc1c[c]cc2ccc(C=O)cc12 + [H]; 112.8
- C-H: CSc1cc[c]c2ccc(C=O)cc12 + [H]; 113.4
- C-H: CSc1cccc2[c]cc(C=O)cc12 + [H]; 113.1
- C-H: CSc1cccc2c[c]c(C=O)cc12 + [H]; 114.6
- C-H: CSc1cccc2ccc([C]=O)cc12 + [H]; 91.3
- C-H: CSc1cccc2ccc(C=O)[c]c12 + [H]; 113.7

CSc1cccc2ccc(F)cc12

- C-S: [CH3] + Fc1ccc2cccc([S])c2c1; 65.2
- C-S: C[S] + Fc1ccc2ccc[c]c2c1; 86.4
- C-F: CSc1cccc2cc[c]cc12 + [F]; 126.6
- C-H: [CH2]Sc1cccc2ccc(F)cc12 + [H]; 94.4
- C-H: CSc1[c]ccc2ccc(F)cc12 + [H]; 113.3
- C-H: CSc1c[c]cc2ccc(F)cc12 + [H]; 113.0
- C-H: CSc1cc[c]c2ccc(F)cc12 + [H]; 113.2
- C-H: CSc1cccc2[c]cc(F)cc12 + [H]; 113.4
- C-H: CSc1cccc2c[c]c(F)cc12 + [H]; 115.3
- C-H: CSc1cccc2ccc(F)[c]c12 + [H]; 115.7

CSc1cccc2ccc(O)cc12

- C-S: [CH3] + Oc1ccc2cccc([S])c2c1; 64.4
- C-S: C[S] + Oc1ccc2ccc[c]c2c1; 86.5
- C-O: CSc1cccc2cc[c]cc12 + [OH]; 112.2
- C-H: [CH2]Sc1cccc2ccc(O)cc12 + [H]; 94.2
- C-H: CSc1[c]ccc2ccc(O)cc12 + [H]; 113.1
- C-H: CSc1c[c]cc2ccc(O)cc12 + [H]; 113.0
- C-H: CSc1cc[c]c2ccc(O)cc12 + [H]; 113.1
- C-H: CSc1cccc2[c]cc(O)cc12 + [H]; 113.2
- C-H: CSc1cccc2c[c]c(O)cc12 + [H]; 114.0
- O-H: CSc1cccc2ccc([O])cc12 + [H]; 86.0
- C-H: CSc1cccc2ccc(O)[c]c12 + [H]; 113.9

CSc1cccc2ccc(OC(C)=O)cc12

- C-S: [CH3] + CC(=O)Oc1ccc2cccc([S])c2c1; 65.6
- C-S: C[S] + CC(=O)Oc1ccc2ccc[c]c2c1; 86.9
- C-O: CSc1cccc2cc[c]cc12 + CC([O])=O; 100.8
- C-O: CSc1cccc2ccc([O])cc12 + C[C]=O; 74.7
- C-C: CSc1cccc2ccc(O[C]=O)cc12 + [CH3]; 93.5
- C-H: [CH2]Sc1cccc2ccc(OC(C)=O)cc12 + [H]; 94.9
- C-H: CSc1[c]ccc2ccc(OC(C)=O)cc12 + [H]; 113.3
- C-H: CSc1c[c]cc2ccc(OC(C)=O)cc12 + [H]; 112.8
- C-H: CSc1cc[c]c2ccc(OC(C)=O)cc12 + [H]; 113.2
- C-H: CSc1cccc2[c]cc(OC(C)=O)cc12 + [H]; 113.3
- C-H: CSc1cccc2c[c]c(OC(C)=O)cc12 + [H]; 114.8
- C-H: [CH2]C(=O)Oc1ccc2cccc(SC)c2c1 + [H]; 98.4
- C-H: CSc1cccc2ccc(OC(C)=O)[c]c12 + [H]; 113.5

Cc1ccc2cccc(-c3ccccc3)c2c1

- C-C: [CH3] + [c]1ccc2cccc(-c3ccccc3)c2c1; 103.0
- C-C: Cc1ccc2ccc[c]c2c1 + [c]1ccccc1; 116.6
- C-H: [CH2]c1ccc2cccc(-c3ccccc3)c2c1 + [H]; 88.2
- C-H: Cc1[c]cc2cccc(-c3ccccc3)c2c1 + [H]; 112.0
- C-H: Cc1c[c]c2cccc(-c3ccccc3)c2c1 + [H]; 112.8
- C-H: Cc1ccc2[c]ccc(-c3ccccc3)c2c1 + [H]; 112.6
- C-H: Cc1ccc2c[c]cc(-c3ccccc3)c2c1 + [H]; 112.7
- C-H: Cc1ccc2cc[c]c(-c3ccccc3)c2c1 + [H]; 112.4
- C-H: Cc1ccc2cccc(-c3[c]cccc3)c2c1 + [H]; 112.5
- C-H: Cc1ccc2cccc(-c3c[c]ccc3)c2c1 + [H]; 112.5
- C-H: Cc1ccc2cccc(-c3cc[c]cc3)c2c1 + [H]; 112.3
- C-H: Cc1[c]c2c(-c3ccccc3)cccc2cc1 + [H]; 111.5

Cc1ccc2cccc(C#N)c2c1

- C-C: [CH3] + N#Cc1cccc2cc[c]cc12; 104.4
- C-C: Cc1ccc2ccc[c]c2c1 + [C]#N; 135.1
- C-H: [CH2]c1ccc2cccc(C#N)c2c1 + [H]; 89.0
- C-H: Cc1[c]cc2cccc(C#N)c2c1 + [H]; 112.8
- C-H: Cc1c[c]c2cccc(C#N)c2c1 + [H]; 113.3
- C-H: Cc1ccc2[c]ccc(C#N)c2c1 + [H]; 113.3
- C-H: Cc1ccc2c[c]cc(C#N)c2c1 + [H]; 113.6
- C-H: Cc1ccc2cc[c]c(C#N)c2c1 + [H]; 114.4
- C-H: Cc1[c]c2c(C#N)cccc2cc1 + [H]; 114.2

Cc1ccc2cccc(C(C)C)c2c1

- C-C: [CH3] + CC(C)c1cccc2cc[c]cc12; 103.4
- C-C: Cc1ccc2ccc[c]c2c1 + C[CH]C; 99.7
- C-C: C[CH]c1cccc2ccc(C)cc12 + [CH3]; 75.0
- C-H: [CH2]c1ccc2cccc(C(C)C)c2c1 + [H]; 88.7
- C-H: Cc1[c]cc2cccc(C(C)C)c2c1 + [H]; 112.6
- C-H: Cc1c[c]c2cccc(C(C)C)c2c1 + [H]; 112.7
- C-H: Cc1ccc2[c]ccc(C(C)C)c2c1 + [H]; 113.1
- C-H: Cc1ccc2c[c]cc(C(C)C)c2c1 + [H]; 112.5
- C-H: Cc1ccc2cc[c]c(C(C)C)c2c1 + [H]; 111.4
- C-H: C[C](C)c1cccc2ccc(C)cc12 + [H]; 89.1
- C-H: [CH2]C(C)c1cccc2ccc(C)cc12 + [H]; 101.7
- C-H: Cc1[c]c2c(C(C)C)cccc2cc1 + [H]; 111.2